Bond dissociation enthalpy by substituent (calculated, isolated molecules, 298.15 K, ±0.02 eV)

substituent	molecule	product	bond dissociation enthalpy (eV)
phenyl	CSCCCCCc1ccccc1	[CH2]CCCSC + [CH2]c1ccccc1	3.355
acetamido	CSCCCCCNC(C)=O	[CH2]CCCSC + [CH2]NC(C)=O	3.624
hydroxy	CSCCCCCO	[CH2]CCCSC + [CH2]O	3.740
ethyl	CCCCCCCSC	[CH2]CC + [CH2]CCCSC	3.826
methyl	CCCCCCSC	[CH2]C + [CH2]CCCSC	3.834
isopropyl	CSCCCCCC(C)C	[CH2]CCCSC + [CH2]C(C)C	3.844
tert-butyl	CSCCCCCC(C)(C)C	[CH2]CCCSC + [CH2]C(C)(C)C	3.848
aminomethyl	CSCCCCCCN	[CH2]CCCSC + [CH2]CN	3.862
H	CCCCCSC	[CH3] + [CH2]CCCSC	3.878
acetoxy	CSCCCCCOC(C)=O	[CH2]CCCSC + [CH2]OC(C)=O	3.878
bromo	CSCCCCCBr	[CH2]CCCSC + [CH2]Br	3.896
trifluoromethyl	CSCCCCCC(F)(F)F	[CH2]CCCSC + [CH2]C(F)(F)F	4.040